# Conformers (calculated, isolated molecules, atoms numbered as in the SMILES, hydrogens last, ±0.1 kcal/mol)

## CSC/C=C\CNC(C)=O

conformer	shape	ΔE (kcal/mol)
1	C1-S2-C3-C4 -67°; S2-C3-C4-C5 129°; C4-C5-C6-N7 -107°; C5-C6-N7-C8 98°; C6-N7-C8-C9 -176°	0.00
2	C1-S2-C3-C4 -69°; S2-C3-C4-C5 107°; C4-C5-C6-N7 106°; C5-C6-N7-C8 -88°; C6-N7-C8-C9 175°	0.34
3	C1-S2-C3-C4 180°; S2-C3-C4-C5 -79°; C4-C5-C6-N7 96°; C5-C6-N7-C8 90°; C6-N7-C8-C9 -174°	0.78
4	C1-S2-C3-C4 64°; S2-C3-C4-C5 -111°; C4-C5-C6-N7 119°; C5-C6-N7-C8 93°; C6-N7-C8-C9 -175°	0.91
5	C1-S2-C3-C4 -175°; S2-C3-C4-C5 100°; C4-C5-C6-N7 -61°; C5-C6-N7-C8 -177°; C6-N7-C8-C9 -176°	0.99

## O=CC(=O)CCC(=O)Cc1ccccc1

conformer	shape	ΔE (kcal/mol)
1	O1-C2-C3-O4 -168°; C2-C3-C5-C6 137°; C3-C5-C6-C7 -61°; C5-C6-C7-O8 10°; C6-C7-C9-C10 77°	0.00
2	O1-C2-C3-O4 -173°; C2-C3-C5-C6 164°; C3-C5-C6-C7 -65°; C5-C6-C7-O8 -8°; C6-C7-C9-C10 61°	0.23
3	O1-C2-C3-O4 177°; C2-C3-C5-C6 -173°; C3-C5-C6-C7 66°; C5-C6-C7-O8 17°; C6-C7-C9-C10 -49°	0.23
4	O1-C2-C3-O4 173°; C2-C3-C5-C6 -161°; C3-C5-C6-C7 65°; C5-C6-C7-O8 2°; C6-C7-C9-C10 56°	0.33
5	O1-C2-C3-O4 154°; C2-C3-C5-C6 -43°; C3-C5-C6-C7 -46°; C5-C6-C7-O8 26°; C6-C7-C9-C10 72°	0.97

## FC(F)(F)c1csc(Cc2ccccc2)n1

conformer	shape	ΔE (kcal/mol)
1	F1-C2-C5-C6 -120°; S7-C8-C9-C10 79°; C8-C9-C10-C11 -119°	0.00
2	F1-C2-C5-C6 -121°; S7-C8-C9-C10 75°; C8-C9-C10-C11 61°	0.00
3	F1-C2-C5-C6 0°; S7-C8-C9-C10 73°; C8-C9-C10-C11 66°	0.03
4	F1-C2-C5-C6 120°; S7-C8-C9-C10 77°; C8-C9-C10-C11 71°	0.08

## CS(=O)(=O)[C@@H]1CC[C@H]2CC[C@@H]2C1

conformer	shape	ΔE (kcal/mol)
1	C1-S2-C5-C6 -174°; S2 on C5 equatorial; C9 on C8 equatorial; C10 on C11 equatorial	0.00
2	C1-S2-C5-C6 -60°; S2 on C5 equatorial; C9 on C8 equatorial; C10 on C11 equatorial	0.05
3	C1-S2-C5-C6 66°; S2 on C5 equatorial; C9 on C8 equatorial; C10 on C11 equatorial	0.17
4	C1-S2-C5-C6 -165°	4.57
5	C1-S2-C5-C6 -62°	5.05